## Bond strengths, calculated (isolated molecules, 298.15 K, machine-learned potential, ±0.6 kcal/mol)

### CC(=O)Nc1cc([N+](=O)[O-])ccn1

bond: radicals formed, bond dissociation enthalpy (kcal/mol)
C-H: CC(=O)Nc1cc([N+](=O)[O-])[c]cn1 + [H], 117.3
C-H: CC(=O)Nc1[c]c([N+](=O)[O-])ccn1 + [H], 116.8
C-N: CC([NH])=O + O=[N+]([O-])c1c[c]ncc1, 111.5
C-H: CC(=O)Nc1cc([N+](=O)[O-])c[c]n1 + [H], 109.0
N-H: CC(=O)[N]c1cc([N+](=O)[O-])ccn1 + [H], 106.1
C-H: [CH2]C(=O)Nc1cc([N+](=O)[O-])ccn1 + [H], 98.0
C-C: [CH3] + O=[C]Nc1cc([N+](=O)[O-])ccn1, 89.5
C-N: C[C]=O + [NH]c1cc([N+](=O)[O-])ccn1, 88.2
C-N: CC(=O)Nc1c[c]ccn1 + O=[N+][O-], 70.3

### CC(=O)Nc1ccnc(Br)c1

C-H: CC(=O)Nc1[c]cnc(Br)c1 + [H], 114.5
C-H: CC(=O)Nc1[c]c(Br)ncc1 + [H], 114.4
C-N: CC([NH])=O + Brc1c[c]ccn1, 110.7
C-H: CC(=O)Nc1c[c]nc(Br)c1 + [H], 108.6
N-H: CC(=O)[N]c1ccnc(Br)c1 + [H], 101.7
C-H: [CH2]C(=O)Nc1ccnc(Br)c1 + [H], 98.1
C-C: [CH3] + O=[C]Nc1ccnc(Br)c1, 89.0
C-N: C[C]=O + [NH]c1ccnc(Br)c1, 87.4
C-Br: CC(=O)Nc1c[c]ncc1 + [Br], 77.8

### CC(=O)Nc1ccnc(C(C)=O)c1

C-H: CC(=O)Nc1[c]c(C(C)=O)ncc1 + [H], 115.2
C-H: CC(=O)Nc1[c]cnc(C(C)=O)c1 + [H], 114.2
C-N: CC([NH])=O + CC(=O)c1c[c]ccn1, 111.1
C-H: CC(=O)Nc1c[c]nc(C(C)=O)c1 + [H], 108.1
N-H: CC(=O)[N]c1ccnc(C(C)=O)c1 + [H], 102.3
C-H: [CH2]C(=O)Nc1ccnc(C(C)=O)c1 + [H], 98.0
C-H: [CH2]C(=O)c1cc(NC(C)=O)ccn1 + [H], 95.5
C-C: CC(=O)Nc1c[c]ncc1 + C[C]=O, 95.0
C-C: CC(=O)Nc1ccnc([C]=O)c1 + [CH3], 89.1
C-C: [CH3] + CC(=O)c1cc(N[C]=O)ccn1, 88.9
C-N: C[C]=O + CC(=O)c1cc([NH])ccn1, 87.8